Enthalpies of isomers (computed, gas phase, 298.15 K, from a machine-learned potential, ±1.1 kJ/mol):

C8H16N2S

isomer: relative enthalpy (kJ/mol)
C[C@@H]1C[C@@]2(N)CS[C@H](CN)[C@@H]12: 0
C[C@@H]1C[C@]2(N)CS[C@@H](CN)[C@H]12: 6
C[C@@H]1C[C@@]2(N)CS[C@@H](CN)[C@@H]12: 9
C[C@@H]1C[C@@]2(N)CS[C@@H](CN)[C@H]12: 81

C11H13BrN4O4

C#C[C@@H]1CCCC[C@]([C@@H](Br)Oc2nnon2)([N+](=O)[O-])C1: 0
C#C[C@@H]1CCCC[C@]([C@H](Br)Oc2nnon2)([N+](=O)[O-])C1: 1
C#C[C@@H]1CCCC[C@@]([C@@H](Br)Oc2nnon2)([N+](=O)[O-])C1: 2
C#C[C@@H]1CCCC[C@@]([C@H](Br)Oc2nnon2)([N+](=O)[O-])C1: 4